**Computed heats of reaction (isolated molecules, 298.15 K, ±3 kJ/mol)**

reaction,type,heat of reaction (kJ/mol)
C=CCC1C=CC=CC1(O)C#N ⇌ C=CCC1C=CC=CC1=O + C#N,reverse of the addition of hydrogen cyanide to the carbonyl group,19.4
C#N + CC(O)(CN)OC(F)(F)F ⇌ N#CC(O)(CN)OC(F)(F)F + C,reverse of the exchange of groups with methane,10.9
COCC=CCOCC(Br)CBr ⇌ C=CCOCC=CCOC + BrBr,reverse of the addition of bromine to the C=C bond,128.6
CCCc1ccccc1 + COC(C)=O ⇌ COC(=O)CCCc1ccccc1 + C,reverse of the exchange of groups with methane,-13.9
CCC1(Br)C(Br)CCC1C(F)(F)F ⇌ CCC1=CCCC1C(F)(F)F + BrBr,reverse of the addition of bromine to the C=C bond,102.2
COc1cnc(N)nc1[N+](=O)[O-] + O ⇌ COc1cnc(N)nc1 + O[N+](=O)[O-],reverse of the nitration of the aromatic ring with nitric acid,101.4